Conformers of OC(O)CCc1ccccc1, computed (isolated molecules, atoms numbered as in the SMILES, hydrogens last, machine-learned potential, ±0.4 kJ/mol):

conformer: shape, energy above the lowest (kJ/mol)
- 1: H12-O1-C2-O3 -54°; O1-C2-O3-H14 -68°; O1-C2-C4-C5 49°; C2-C4-C5-C6 63°; C4-C5-C6-C7 -106°, 0.00
- 2: H12-O1-C2-O3 64°; O1-C2-O3-H14 58°; O1-C2-C4-C5 -178°; C2-C4-C5-C6 60°; C4-C5-C6-C7 -105°, 0.30
- 3: H12-O1-C2-O3 -60°; O1-C2-O3-H14 -60°; O1-C2-C4-C5 -179°; C2-C4-C5-C6 64°; C4-C5-C6-C7 -102°, 1.05
- 4: H12-O1-C2-O3 -56°; O1-C2-O3-H14 -65°; O1-C2-C4-C5 -62°; C2-C4-C5-C6 -178°; C4-C5-C6-C7 -89°, 2.10
- 5: H12-O1-C2-O3 -56°; O1-C2-O3-H14 -62°; O1-C2-C4-C5 62°; C2-C4-C5-C6 -177°; C4-C5-C6-C7 -80°, 4.57